Proton affinities (computed, gas phase, 298.15 K, ±0.5 kcal/mol)

**CCC#CCCO**

ion formed: atom, proton affinity (kcal/mol)
CCC#CCC[OH2+]: O, 193.0

**CCC#CCOC**

CCC#CC[OH+]C: O, 195.0

**CCC#CCOC(C)=O**

CCC#CCOC(C)=[OH+]: O, 202.2
CCC#CC[OH+]C(C)=O: O, 182.4

**CCC#CCS(C)(=O)=O**

CCC#CCS(C)(=O)=[OH+]: O, 195.1

**CCC#CCS(C)=O**

CCC#CCS(C)=[OH+]: O, 212.9

**CCCC#CC(C)=O**

CCCC#CC(C)=[OH+]: O, 202.2

**CCCC#CCOC**

CCCC#CC[OH+]C: O, 195.2

**CCCC#CP(C)C**

CCCC#C[PH+](C)C: P, 227.3

**CN(C)CC#CCC#N**

C[NH+](C)CC#CCC#N: N, 223.4
CN(C)CC#CCC#[NH+]: N, 187.8

**CN(C)CC#CCN**

C[NH+](C)CC#CCN: N, 228.6
CN(C)CC#CC[NH3+]: N, 216.6